**Calculated proton affinities of CCC(C)C#N (gas phase, 298.15 K, ±0.4 kcal/mol)**

ion formed,atom,proton affinity (kcal/mol)
CCC(C)C#[NH+],N,192.9